## Computed conformers of C=C[C@@H](Br)CC (isolated molecules, atoms numbered as in the SMILES, hydrogens last, ±0.4 kJ/mol)

| conformer | shape | energy above the lowest (kJ/mol) |
| --- | --- | --- |
| 1 | C1-C2-C3-Br4 115°; C2-C3-C5-C6 176° | 0.00 |
| 2 | C1-C2-C3-Br4 116°; C2-C3-C5-C6 66° | 0.03 |
| 3 | C1-C2-C3-Br4 -119°; C2-C3-C5-C6 175° | 2.77 |
| 4 | C1-C2-C3-Br4 119°; C2-C3-C5-C6 -56° | 2.86 |
| 5 | C1-C2-C3-Br4 -112°; C2-C3-C5-C6 71° | 5.77 |